Calculated conformers (gas phase, atoms numbered as in the SMILES, hydrogens last, machine-learned potential, ±0.4 kJ/mol)

C=C[C@H](Cc1ccccc1)N/C=C/C(N)=O

conformer: shape | energy above the lowest (kJ/mol)
- 1: C1-C2-C3-C4 -104°; C2-C3-C4-C5 -178°; C3-C4-C5-C6 108°; C2-C3-N11-C12 -75°; C3-N11-C12-C13 13° | 0.00
- 2: C1-C2-C3-C4 -110°; C2-C3-C4-C5 -67°; C3-C4-C5-C6 -93°; C2-C3-N11-C12 -71°; C3-N11-C12-C13 -9° | 1.35
- 3: C1-C2-C3-C4 -116°; C2-C3-C4-C5 -179°; C3-C4-C5-C6 -73°; C2-C3-N11-C12 -59°; C3-N11-C12-C13 -157° | 3.45
- 4: C1-C2-C3-C4 -105°; C2-C3-C4-C5 64°; C3-C4-C5-C6 -102°; C2-C3-N11-C12 -76°; C3-N11-C12-C13 9° | 3.69

CN(C)c1ncc(N(C)c2cncnc2/C=N\O)cc1O

- 1: C1-N2-C4-N5 30°; C6-C7-N8-C9 -2°; C7-N8-C10-C11 -41°; N14-C15-C16-N17 -6°; C16-N17-O18-H35 4°; hydrogen bond O18-H···N14 1.75 Å | 0.00
- 2: C1-N2-C4-N5 35°; C6-C7-N8-C9 174°; C7-N8-C10-C11 -42°; N14-C15-C16-N17 -6°; C16-N17-O18-H35 4°; hydrogen bond O18-H···N14 1.75 Å | 0.59
- 3: C1-N2-C4-N5 -97°; C6-C7-N8-C9 -113°; C7-N8-C10-C11 -125°; N14-C15-C16-N17 5°; C16-N17-O18-H35 -4°; hydrogen bond O18-H···N14 1.74 Å | 1.40
- 4: C1-N2-C4-N5 -89°; C6-C7-N8-C9 21°; C7-N8-C10-C11 -108°; N14-C15-C16-N17 2°; C16-N17-O18-H35 -2°; hydrogen bond O18-H···N14 1.75 Å | 4.18
- 5: C1-N2-C4-N5 -37°; C6-C7-N8-C9 11°; C7-N8-C10-C11 -139°; N14-C15-C16-N17 -129°; C16-N17-O18-H35 178° | 7.87

C=Cc1ccc2ccc(C)nc2c1

conformer: shape; energy above the lowest (kJ/mol)
- 1: C1-C2-C3-C4 -1°; 0.00
- 2: C1-C2-C3-C4 -163°; 3.02